## Bond dissociation enthalpy by substituent, computed (gas phase, 298.15 K, ±2 kJ/mol)

| substituent | molecule | product | bond dissociation enthalpy (kJ/mol) |
| --- | --- | --- | --- |
| mercapto | CC(C)(C)c1ncc(S)cn1 | CC(C)(C)c1n[c]c(S)cn1 + [H] | 441 |
| fluoro | CC(C)(C)c1ncc(F)cn1 | CC(C)(C)c1n[c]c(F)cn1 + [H] | 446 |
| acetyl | CC(=O)c1cnc(C(C)(C)C)nc1 | CC(=O)c1[c]nc(C(C)(C)C)nc1 + [H] | 438 |
| carbamoyl | CC(C)(C)c1ncc(C(N)=O)cn1 | CC(C)(C)c1n[c]c(C(N)=O)cn1 + [H] | 431 |
| vinyl | C=Cc1cnc(C(C)(C)C)nc1 | C=Cc1[c]nc(C(C)(C)C)nc1 + [H] | 438 |
| ethynyl | C#Cc1cnc(C(C)(C)C)nc1 | C#Cc1[c]nc(C(C)(C)C)nc1 + [H] | 445 |
| hydroxy | CC(C)(C)c1ncc(O)cn1 | CC(C)(C)c1n[c]c(O)cn1 + [H] | 444 |
| methylthio | CSc1cnc(C(C)(C)C)nc1 | CSc1[c]nc(C(C)(C)C)nc1 + [H] | 436 |

| substituent | molecule | product | bond dissociation enthalpy (kJ/mol) |
| --- | --- | --- | --- |
| formyl | CCN(C=O)CC=O | CCN([C]=O)CC=O + [H] | 398 |
| trifluoromethoxy | CCN(C=O)COC(F)(F)F | CCN([C]=O)COC(F)(F)F + [H] | 396 |
| H | CCN(C)C=O | CCN(C)[C]=O + [H] | 394 |
| methoxycarbonyl | CCN(C=O)CC(=O)OC | CCN([C]=O)CC(=O)OC + [H] | 398 |
| 4-pyridyl | CCN(C=O)Cc1ccncc1 | CCN([C]=O)Cc1ccncc1 + [H] | 395 |
| cyclobutyl | CCN(C=O)CC1CCC1 | CCN([C]=O)CC1CCC1 + [H] | 394 |

| substituent | molecule | product | bond dissociation enthalpy (kJ/mol) |
| --- | --- | --- | --- |
| phenyl | CC(C)C1CCN(c2ccccc2)C(=O)C1 | CC(C)C1C[CH]N(c2ccccc2)C(=O)C1 + [H] | 380 |
| bromo | CC(C)C1CCN(Br)C(=O)C1 | CC(C)C1C[CH]N(Br)C(=O)C1 + [H] | 388 |
| amino | CC(C)C1CCN(N)C(=O)C1 | CC(C)C1C[CH]N(N)C(=O)C1 + [H] | 383 |
| methyl | CC(C)C1CCN(C)C(=O)C1 | CC(C)C1C[CH]N(C)C(=O)C1 + [H] | 380 |
| hydroxymethyl | CC(C)C1CCN(CO)C(=O)C1 | CC(C)C1C[CH]N(CO)C(=O)C1 + [H] | 383 |
| hydroxy | CC(C)C1CCN(O)C(=O)C1 | CC(C)C1C[CH]N(O)C(=O)C1 + [H] | 383 |
| chloro | CC(C)C1CCN(Cl)C(=O)C1 | CC(C)C1C[CH]N(Cl)C(=O)C1 + [H] | 390 |
| carboxy | CC(C)C1CCN(C(=O)O)C(=O)C1 | CC(C)C1C[CH]N(C(=O)O)C(=O)C1 + [H] | 395 |